Calculated proton affinities (isolated molecules, 298.15 K, ±0.5 kcal/mol)

CCNC(=O)NCOC

| ion formed | atom | proton affinity (kcal/mol) |
| --- | --- | --- |
| CCNC(=[OH+])NCOC | O | 221.3 |

CCc1ccc(P(=O)(OC)OC)o1

| ion formed | atom | proton affinity (kcal/mol) |
| --- | --- | --- |
| CCc1ccc(P(=[OH+])(OC)OC)o1 | O | 217.5 |
| CCc1ccc(P(=O)(OC)[OH+]C)o1 | O | 189.1 |

CC(=O)OB(O)n1nnc(N)n1

| ion formed | atom | proton affinity (kcal/mol) |
| --- | --- | --- |
| CC(=O)OB(O)n1n[nH+]c(N)n1 | N | 213.3 |
| CC(=O)OB(O)n1nnc(N)[nH+]1 | N | 209.0 |
| CC(=O)OB(O)n1nc(N)n[nH+]1 | N | 206.1 |
| CC(=O)OB(O)n1nnc([NH3+])n1 | N | 197.3 |
| CC(=[OH+])OB(O)n1nnc(N)n1 | O | 196.7 |
| CC(=O)[OH+]B(O)n1nnc(N)n1 | O | 176.9 |

CC(O)(C#N)CC(=O)O

| ion formed | atom | proton affinity (kcal/mol) |
| --- | --- | --- |
| CC(O)(C#N)CC(O)=[OH+] | O | 193.1 |
| CC(O)(C#[NH+])CC(=O)O | N | 190.7 |
| CC(O)(C#N)CC(=O)[OH2+] | O | 175.2 |

CSc1cc(Br)[nH]n1

| ion formed | atom | proton affinity (kcal/mol) |
| --- | --- | --- |
| CSc1cc(Br)[nH][nH+]1 | N | 213.9 |
| C[SH+]c1cc(Br)[nH]n1 | S | 197.6 |

O=c1cc(O)cc[nH]1

| ion formed | atom | proton affinity (kcal/mol) |
| --- | --- | --- |
| O=c1cc([OH2+])cc[nH]1 | O | 167.3 |

CS(=O)(=O)CSSCCl

| ion formed | atom | proton affinity (kcal/mol) |
| --- | --- | --- |
| CS(=O)(=[OH+])CSSCCl | O | 195.8 |
| CS(=O)(=O)CS[SH+]CCl | S | 186.6 |
| CS(=O)(=O)C[SH+]SCCl | S | 181.6 |

Cc1ccc(C(O)C=CC(=O)[SiH3])cc1

| ion formed | atom | proton affinity (kcal/mol) |
| --- | --- | --- |
| Cc1ccc(C(O)C=CC(=[OH+])[SiH3])cc1 | O | 214.8 |